**Tautomers, calculated (isolated molecules, 298.15 K, ±2 kJ/mol)**

tautomer A: tautomer B, ΔH (A to B) (kJ/mol), ΔG (A to B) (kJ/mol), B at equilibrium (%)
- CC(=O)CCCCCC(F)(F)F: C=C(O)CCCCCC(F)(F)F, 49.9, 52.7, <1
- CC(=O)CCCCCC(F)(F)F: CC(O)=CCCCCC(F)(F)F, 44.6, 44.3, <1
- CC(=O)Oc1ccnc([N+](=O)[O-])n1: C=C(O)Oc1ccnc([N+](=O)[O-])n1, 82.7, 86.8, <1
- NC(=O)CNC(=O)C(CS)C(F)(F)F: NC(O)=CNC(O)=C(CS)C(F)(F)F, 184.6, 186.8, <1
- NC(=O)CNC(=O)C(CS)C(F)(F)F: NC(=O)CNC(O)=C(CS)C(F)(F)F, 93.3, 95.6, <1
- NC(=O)CNC(=O)C(CS)C(F)(F)F: NC(=O)CN=C(O)C(CS)C(F)(F)F, 51.0, 56.1, <1
- NC(=O)CNC(=O)C(CS)C(F)(F)F: N=C(O)CNC(=O)C(CS)C(F)(F)F, 56.9, 61.6, <1
- S=C(NCCl)NC1CCC1: SC(=NC1CCC1)NCCl, 43.9, 43.0, <1
- S=C(NCCl)NC1CCC1: SC(=NCCl)NC1CCC1, 40.4, 40.7, <1
- CCC(CN)C(=O)NCC(C)=O: CCC(CN)=C(O)NC=C(C)O, 121.7, 124.8, <1
- CCC(CN)C(=O)NCC(C)=O: CCC(CN)=C(O)NCC(C)=O, 94.2, 91.9, <1
- CCC(CN)C(=O)NCC(C)=O: C=C(O)CN=C(O)C(CC)CN, 92.4, 96.3, <1
- CCC(CN)C(=O)NCC(C)=O: CCC(CN)C(O)=NCC(C)=O, 59.5, 59.5, <1
- CC(C)c1nc(S)co1: CC(C)=C1N=C(S)CO1, 49.1, 48.6, <1
- CC(C)c1nc(S)co1: CC(C)C1=NC(=S)CO1, 12.8, 15.0, <1
- CC(C)c1nc(S)co1: CC(C)=C1NC(S)=CO1, 98.4, 96.4, <1
- CC(C)c1nc(S)co1: CC(C)=C1NC(=S)CO1, 28.8, 27.7, <1